Conformers, calculated (isolated molecules, atoms numbered as in the SMILES, hydrogens last, machine-learned potential, ±0.1 kcal/mol)

COC(=O)[C@H]1NCCCC[C@H]1OC:

conformer	shape	energy above the lowest (kcal/mol)
1	C1-O2-C3-O4 -4°; O2-C3-C5-N6 -180°; C10-C11-O12-C13 -72°; hydrogen bond N6-H···O4 2.19 Å	0.00
2	C1-O2-C3-O4 -4°; O2-C3-C5-N6 173°; C10-C11-O12-C13 65°	1.07
3	C1-O2-C3-O4 1°; O2-C3-C5-N6 50°; C10-C11-O12-C13 -93°; hydrogen bond N6-H···O12 2.18 Å	2.22
4	C1-O2-C3-O4 -4°; O2-C3-C5-N6 165°; C10-C11-O12-C13 -74°	2.61
5	C1-O2-C3-O4 2°; O2-C3-C5-N6 -20°; C10-C11-O12-C13 -76°	2.77

COC(=O)[C@H]1NCCCC[C@@H]1OC:

conformer	shape	energy above the lowest (kcal/mol)
1	C1-O2-C3-O4 1°; O2-C3-C5-N6 -162°; C10-C11-O12-C13 88°; hydrogen bond N6-H···O4 2.13 Å	0.00
2	C1-O2-C3-O4 0°; O2-C3-C5-N6 77°; C10-C11-O12-C13 85°	0.83
3	C1-O2-C3-O4 1°; O2-C3-C5-N6 -160°; C10-C11-O12-C13 87°	1.55
4	C1-O2-C3-O4 1°; O2-C3-C5-N6 83°; C10-C11-O12-C13 168°	2.19
5	C1-O2-C3-O4 -2°; O2-C3-C5-N6 -36°; C10-C11-O12-C13 153°	2.62